## Computed conformers (isolated molecules, atoms numbered as in the SMILES, hydrogens last, ±0.1 kcal/mol)

### O=CCNC(=O)COC(F)(F)F

| conformer | shape | energy above the lowest (kcal/mol) |
| --- | --- | --- |
| 1 | O1-C2-C3-N4 0°; C2-C3-N4-C5 179°; C3-N4-C5-O6 0°; N4-C5-C7-O8 0°; C5-C7-O8-C9 179° | 0.00 |
| 2 | O1-C2-C3-N4 -1°; C2-C3-N4-C5 -174°; C3-N4-C5-O6 -1°; N4-C5-C7-O8 6°; C5-C7-O8-C9 105° | 0.44 |
| 3 | O1-C2-C3-N4 5°; C2-C3-N4-C5 80°; C3-N4-C5-O6 11°; N4-C5-C7-O8 -3°; C5-C7-O8-C9 -107° | 1.67 |
| 4 | O1-C2-C3-N4 167°; C2-C3-N4-C5 76°; C3-N4-C5-O6 -1°; N4-C5-C7-O8 -2°; C5-C7-O8-C9 177° | 2.17 |

### O=NOCC(=O)NCCl

| conformer | shape | energy above the lowest (kcal/mol) |
| --- | --- | --- |
| 1 | O1-N2-O3-C4 -177°; N2-O3-C4-C5 109°; O3-C4-C5-O6 179°; C4-C5-N7-C8 173°; C5-N7-C8-Cl9 -90° | 0.00 |
| 2 | O1-N2-O3-C4 -178°; N2-O3-C4-C5 110°; O3-C4-C5-O6 -176°; C4-C5-N7-C8 -173°; C5-N7-C8-Cl9 93° | 0.07 |
| 3 | O1-N2-O3-C4 177°; N2-O3-C4-C5 -90°; O3-C4-C5-O6 131°; C4-C5-N7-C8 -19°; C5-N7-C8-Cl9 -73° | 4.46 |
| 4 | O1-N2-O3-C4 -175°; N2-O3-C4-C5 77°; O3-C4-C5-O6 -9°; C4-C5-N7-C8 15°; C5-N7-C8-Cl9 74° | 4.83 |

### [N-]=[N+]=CCC(=O)NCC1CC1

| conformer | shape | energy above the lowest (kcal/mol) |
| --- | --- | --- |
| 1 | N2-C3-C4-C5 128°; C3-C4-C5-O6 50°; C4-C5-N7-C8 179°; C5-N7-C8-C9 -93°; N7-C8-C9-C10 150° | 0.00 |
| 2 | N2-C3-C4-C5 139°; C3-C4-C5-O6 39°; C4-C5-N7-C8 -174°; C5-N7-C8-C9 93°; N7-C8-C9-C10 -80° | 0.03 |
| 3 | N2-C3-C4-C5 88°; C3-C4-C5-O6 92°; C4-C5-N7-C8 173°; C5-N7-C8-C9 -96°; N7-C8-C9-C10 40° | 0.25 |
| 4 | N2-C3-C4-C5 131°; C3-C4-C5-O6 39°; C4-C5-N7-C8 -173°; C5-N7-C8-C9 81°; N7-C8-C9-C10 152° | 0.28 |
| 5 | N2-C3-C4-C5 -107°; C3-C4-C5-O6 -66°; C4-C5-N7-C8 178°; C5-N7-C8-C9 -109°; N7-C8-C9-C10 -82° | 0.29 |